Computed bond lengths and angles (isolated molecules, atoms numbered as in the SMILES, hydrogens last)

**C[Si](C)(C)/C=C/C=N\Oc1ccccc1**

bond     length (Å)
C1-Si2   1.867
Si2-C3   1.865
Si2-C4   1.867
Si2-C5   1.868
C5=C6    1.345
C6-C7    1.455
C7=N8    1.284
N8-O9    1.397
O9-C10   1.377
C10:C11  1.391
C11:C12  1.387
C12:C13  1.392
C13:C14  1.389
C14:C15  1.393
C15:C10  1.388

angle        value (degrees)
C1-Si2-C3    110.4
C1-Si2-C4    109.6
C1-Si2-C5    108.6
C3-Si2-C4    110.3
C3-Si2-C5    109.0
C4-Si2-C5    108.8
Si2-C5-C6    124.2
C5-C6-C7     121.8
C6-C7-N8     128.1
C7-N8-O9     110.8
N8-O9-C10    112.9
O9-C10-C11   114.4
O9-C10-C15   124.5
C11-C10-C15  121.1

**NCC(CN)C1CC1**

bond   length (Å)
N1-C2  1.461
C2-C3  1.526
C3-C4  1.526
C4-N5  1.466
C3-C6  1.509
C6-C7  1.500
C7-C8  1.506
C8-C6  1.501

angle     value (degrees)
N1-C2-C3  111.9
C2-C3-C4  113.4
C2-C3-C6  110.3
C4-C3-C6  109.2
C3-C4-N5  112.2
C3-C6-C7  119.3
C3-C6-C8  119.4
C7-C6-C8  60.3
C6-C7-C8  59.9
C7-C8-C6  59.8

**CC(C)[C@@H]1N[C@@H]1C(=O)O**

bond   length (Å)
C1-C2  1.524
C2-C3  1.525
C2-C4  1.506
C4-N5  1.457
N5-C6  1.467
C6-C7  1.480
C7=O8  1.206
C7-O9  1.346
C6-C4  1.495

angle     value (degrees)
C1-C2-C3  111.2
C1-C2-C4  110.0
C3-C2-C4  109.4
C2-C4-N5  122.0
C2-C4-C6  123.4
N5-C4-C6  59.6
C4-N5-C6  61.5
N5-C6-C7  117.5
N5-C6-C4  58.9
C7-C6-C4  118.6
C6-C7-O8  125.5
C6-C7-O9  111.7
O8-C7-O9  122.9

**CC(C)[C@@H]1N[C@H]1C(=O)O**

bond   length (Å)
C1-C2  1.523
C2-C3  1.524
C2-C4  1.504
C4-N5  1.455
N5-C6  1.469
C6-C7  1.480
C7=O8  1.206
C7-O9  1.344
C6-C4  1.490

angle     value (degrees)
C1-C2-C3  111.6
C1-C2-C4  110.3
C3-C2-C4  109.6
C2-C4-N5  117.1
C2-C4-C6  120.8
N5-C4-C6  59.8
C4-N5-C6  61.3
N5-C6-C7  116.6
N5-C6-C4  58.9
C7-C6-C4  116.2
C6-C7-O8  124.6
C6-C7-O9  112.2
O8-C7-O9  123.2

**O/C=C/c1cccc(C(F)F)c1**

bond    length (Å)
O1-C2   1.357
C2=C3   1.337
C3-C4   1.465
C4:C5   1.400
C5:C6   1.387
C6:C7   1.391
C7:C8   1.390
C8-C9   1.501
C9-F10  1.358
C9-F11  1.359
C8:C12  1.390
C12:C4  1.397

angle       value (degrees)
O1-C2-C3    125.7
C2-C3-C4    124.9
C3-C4-C5    123.0
C3-C4-C12   118.8
C5-C4-C12   118.2
C4-C5-C6    120.8
C5-C6-C7    120.6
C6-C7-C8    119.1
C7-C8-C9    120.0
C7-C8-C12   120.3
C9-C8-C12   119.7
C8-C9-F10   110.7
C8-C9-F11   110.7
F10-C9-F11  107.3